Bond dissociation enthalpies (calculated, gas phase, 298.15 K, some bonds left out, ±0.02 eV)

N#Cc1ccc(CC(Cl)CCl)cc1

{"bond": "C-C", "radicals_formed": "[C]#N + ClCC(Cl)Cc1cc[c]cc1", "bond_dissociation_enthalpy_ev": 5.807}
{"bond": "C-C", "radicals_formed": "N#Cc1cc[c]cc1 + [CH2]C(Cl)CCl", "bond_dissociation_enthalpy_ev": 4.508}
{"bond": "C-C", "radicals_formed": "[CH2]c1ccc(C#N)cc1 + Cl[CH]CCl", "bond_dissociation_enthalpy_ev": 3.284}
{"bond": "C-Cl", "radicals_formed": "N#Cc1ccc(C[CH]CCl)cc1 + [Cl]", "bond_dissociation_enthalpy_ev": 3.612}
{"bond": "C-C", "radicals_formed": "N#Cc1ccc(C[CH]Cl)cc1 + [CH2]Cl", "bond_dissociation_enthalpy_ev": 3.795}
{"bond": "C-Cl", "radicals_formed": "[CH2]C(Cl)Cc1ccc(C#N)cc1 + [Cl]", "bond_dissociation_enthalpy_ev": 3.663}
{"bond": "C-H", "radicals_formed": "N#Cc1[c]cc(CC(Cl)CCl)cc1 + [H]", "bond_dissociation_enthalpy_ev": 4.965}
{"bond": "C-H", "radicals_formed": "N#Cc1c[c]c(CC(Cl)CCl)cc1 + [H]", "bond_dissociation_enthalpy_ev": 4.923}
{"bond": "C-H", "radicals_formed": "N#Cc1ccc([CH]C(Cl)CCl)cc1 + [H]", "bond_dissociation_enthalpy_ev": 3.850}
{"bond": "C-H", "radicals_formed": "N#Cc1ccc(C[C](Cl)CCl)cc1 + [H]", "bond_dissociation_enthalpy_ev": 4.144}
{"bond": "C-H", "radicals_formed": "N#Cc1ccc(CC(Cl)[CH]Cl)cc1 + [H]", "bond_dissociation_enthalpy_ev": 4.271}

CN(C)CC(C)(C)N(C)C

{"bond": "C-N", "radicals_formed": "[CH3] + C[N]CC(C)(C)N(C)C", "bond_dissociation_enthalpy_ev": 3.298}
{"bond": "C-N", "radicals_formed": "C[N]C + [CH2]C(C)(C)N(C)C", "bond_dissociation_enthalpy_ev": 3.355}
{"bond": "C-C", "radicals_formed": "[CH2]N(C)C + C[C](C)N(C)C", "bond_dissociation_enthalpy_ev": 3.035}
{"bond": "C-C", "radicals_formed": "C[C](CN(C)C)N(C)C + [CH3]", "bond_dissociation_enthalpy_ev": 3.365}
{"bond": "C-N", "radicals_formed": "C[C](C)CN(C)C + C[N]C", "bond_dissociation_enthalpy_ev": 3.128}
{"bond": "C-N", "radicals_formed": "C[N]C(C)(C)CN(C)C + [CH3]", "bond_dissociation_enthalpy_ev": 3.260}
{"bond": "C-H", "radicals_formed": "[CH2]N(C)CC(C)(C)N(C)C + [H]", "bond_dissociation_enthalpy_ev": 3.992}
{"bond": "C-H", "radicals_formed": "CN(C)[CH]C(C)(C)N(C)C + [H]", "bond_dissociation_enthalpy_ev": 3.942}
{"bond": "C-H", "radicals_formed": "[CH2]C(C)(CN(C)C)N(C)C + [H]", "bond_dissociation_enthalpy_ev": 4.424}
{"bond": "C-H", "radicals_formed": "[CH2]N(C)C(C)(C)CN(C)C + [H]", "bond_dissociation_enthalpy_ev": 3.955}

CCC=CC(=O)OCCO

{"bond": "C-C", "radicals_formed": "[CH3] + [CH2]C=CC(=O)OCCO", "bond_dissociation_enthalpy_ev": 3.199}
{"bond": "C-C", "radicals_formed": "[CH2]C + [CH]=CC(=O)OCCO", "bond_dissociation_enthalpy_ev": 4.483}
{"bond": "C-C", "radicals_formed": "[CH]=CCC + O=[C]OCCO", "bond_dissociation_enthalpy_ev": 4.663}
{"bond": "C-O", "radicals_formed": "CCC=C[C]=O + [O]CCO", "bond_dissociation_enthalpy_ev": 4.318}
{"bond": "C-O", "radicals_formed": "CCC=CC([O])=O + [CH2]CO", "bond_dissociation_enthalpy_ev": 3.926}
{"bond": "C-C", "radicals_formed": "[CH2]OC(=O)C=CCC + [CH2]O", "bond_dissociation_enthalpy_ev": 3.778}
{"bond": "C-O", "radicals_formed": "[CH2]COC(=O)C=CCC + [OH]", "bond_dissociation_enthalpy_ev": 4.169}
{"bond": "C-H", "radicals_formed": "[CH2]CC=CC(=O)OCCO + [H]", "bond_dissociation_enthalpy_ev": 4.427}
{"bond": "C-H", "radicals_formed": "CC[C]=CC(=O)OCCO + [H]", "bond_dissociation_enthalpy_ev": 4.732}
{"bond": "C-H", "radicals_formed": "CCC=[C]C(=O)OCCO + [H]", "bond_dissociation_enthalpy_ev": 4.896}
{"bond": "C-H", "radicals_formed": "CCC=CC(=O)O[CH]CO + [H]", "bond_dissociation_enthalpy_ev": 4.303}
{"bond": "C-H", "radicals_formed": "CCC=CC(=O)OC[CH]O + [H]", "bond_dissociation_enthalpy_ev": 3.961}
{"bond": "O-H", "radicals_formed": "CCC=CC(=O)OCC[O] + [H]", "bond_dissociation_enthalpy_ev": 4.639}

C[Si](C)(C)C1CCCC2SCCC21

{"bond": "C-Si", "radicals_formed": "[CH3] + C[Si](C)C1CCCC2SCCC21", "bond_dissociation_enthalpy_ev": 3.994}
{"bond": "C-Si", "radicals_formed": "C[Si](C)C + [CH]1CCCC2SCCC12", "bond_dissociation_enthalpy_ev": 3.768}
{"bond": "C-H", "radicals_formed": "[CH2][Si](C)(C)C1CCCC2SCCC21 + [H]", "bond_dissociation_enthalpy_ev": 4.389}
{"bond": "C-H", "radicals_formed": "C[Si](C)(C)[C]1CCCC2SCCC12 + [H]", "bond_dissociation_enthalpy_ev": 4.062}
{"bond": "C-H", "radicals_formed": "C[Si](C)(C)C1[CH]CCC2SCCC21 + [H]", "bond_dissociation_enthalpy_ev": 4.272}
{"bond": "C-H", "radicals_formed": "C[Si](C)(C)C1C[CH]CC2SCCC21 + [H]", "bond_dissociation_enthalpy_ev": 4.288}
{"bond": "C-H", "radicals_formed": "C[Si](C)(C)C1CC[CH]C2SCCC21 + [H]", "bond_dissociation_enthalpy_ev": 4.254}
{"bond": "C-H", "radicals_formed": "C[Si](C)(C)C1CCC[C]2SCCC21 + [H]", "bond_dissociation_enthalpy_ev": 3.907}
{"bond": "C-H", "radicals_formed": "C[Si](C)(C)C1CCCC2S[CH]CC21 + [H]", "bond_dissociation_enthalpy_ev": 3.939}
{"bond": "C-H", "radicals_formed": "C[Si](C)(C)C1CCCC2SC[CH]C21 + [H]", "bond_dissociation_enthalpy_ev": 4.269}
{"bond": "C-H", "radicals_formed": "C[Si](C)(C)C1CCCC2SCC[C]21 + [H]", "bond_dissociation_enthalpy_ev": 4.119}